**Bond lengths and angles, computed (isolated molecules, atoms numbered as in the SMILES, hydrogens last)**

CC(=O)[C@@H](CC=O)CP(C)C:

bond: length (Å)
C1-C2: 1.502
C2=O3: 1.212
C2-C4: 1.524
C4-C5: 1.518
C5-C6: 1.500
C6=O7: 1.209
C4-C8: 1.535
C8-P9: 1.848
P9-C10: 1.835
P9-C11: 1.837

angle: value (degrees)
C1-C2-O3: 122.7
C1-C2-C4: 116.6
O3-C2-C4: 120.7
C2-C4-C5: 110.1
C2-C4-C8: 107.7
C5-C4-C8: 111.9
C4-C5-C6: 112.3
C5-C6-O7: 123.7
C4-C8-P9: 113.1
C8-P9-C10: 98.4
C8-P9-C11: 99.0
C10-P9-C11: 99.1

CC(=O)C[C@@H](N)CC=O:

bond: length (Å)
C1-C2: 1.506
C2=O3: 1.213
C2-C4: 1.513
C4-C5: 1.528
C5-N6: 1.458
C5-C7: 1.523
C7-C8: 1.502
C8=O9: 1.209

angle: value (degrees)
C1-C2-O3: 121.6
C1-C2-C4: 116.3
O3-C2-C4: 122.0
C2-C4-C5: 113.2
C4-C5-N6: 114.7
C4-C5-C7: 111.7
N6-C5-C7: 109.1
C5-C7-C8: 115.8
C7-C8-O9: 125.3